Bond lengths and angles (computed, isolated molecules, atoms numbered as in the SMILES, hydrogens last)

C=C[C@@H](N/C=C/Oc1ccccc1)C1CCC1:

bond: length (Å)
- C1=C2: 1.331
- C2-C3: 1.499
- C3-N4: 1.463
- N4-C5: 1.392
- C5=C6: 1.336
- C6-O7: 1.383
- O7-C8: 1.368
- C8:C9: 1.391
- C9:C10: 1.394
- C10:C11: 1.388
- C11:C12: 1.394
- C12:C13: 1.386
- C3-C14: 1.527
- C14-C15: 1.546
- C15-C16: 1.544
- C16-C17: 1.543
- C13:C8: 1.394
- C17-C14: 1.546
- C1-H18: 1.082
- C1-H19: 1.080
- C2-H20: 1.086
- C3-H21: 1.097
- N4-H22: 1.007
- C5-H23: 1.082
- C6-H24: 1.081
- C9-H25: 1.080
- C10-H26: 1.081
- C11-H27: 1.080
- C12-H28: 1.081
- C13-H29: 1.080
- C14-H30: 1.093
- C15-H31: 1.090
- C15-H32: 1.088
- C16-H33: 1.087
- C16-H34: 1.089
- C17-H35: 1.089
- C17-H36: 1.089

angle: value (degrees)
- C1-C2-C3: 124.2
- C2-C3-N4: 109.1
- C2-C3-C14: 109.4
- N4-C3-C14: 111.8
- C3-N4-C5: 119.1
- N4-C5-C6: 126.8
- C5-C6-O7: 118.8
- C6-O7-C8: 116.8
- O7-C8-C9: 123.5
- O7-C8-C13: 116.0
- C9-C8-C13: 120.5
- C8-C9-C10: 119.2
- C9-C10-C11: 120.8
- C10-C11-C12: 119.3

C=C[C@@H](N/C=C\Oc1ccccc1)C1CCC1:

bond: length (Å)
- C1=C2: 1.332
- C2-C3: 1.508
- C3-N4: 1.452
- N4-C5: 1.388
- C5=C6: 1.335
- C6-O7: 1.384
- O7-C8: 1.371
- C8:C9: 1.393
- C9:C10: 1.387
- C10:C11: 1.393
- C11:C12: 1.388
- C12:C13: 1.394
- C3-C14: 1.524
- C14-C15: 1.542
- C15-C16: 1.545
- C16-C17: 1.546
- C13:C8: 1.390
- C17-C14: 1.547
- C1-H18: 1.082
- C1-H19: 1.080
- C2-H20: 1.086
- C3-H21: 1.096
- N4-H22: 1.011
- C5-H23: 1.081
- C6-H24: 1.079
- C9-H25: 1.080
- C10-H26: 1.081
- C11-H27: 1.080
- C12-H28: 1.081
- C13-H29: 1.080
- C14-H30: 1.092
- C15-H31: 1.089
- C15-H32: 1.088
- C16-H33: 1.087
- C16-H34: 1.089
- C17-H35: 1.087
- C17-H36: 1.090

angle: value (degrees)
- C1-C2-C3: 125.5
- C2-C3-N4: 114.2
- C2-C3-C14: 109.9
- N4-C3-C14: 110.9
- C3-N4-C5: 117.5
- N4-C5-C6: 124.4
- C5-C6-O7: 119.0
- C6-O7-C8: 117.0
- O7-C8-C9: 116.1
- O7-C8-C13: 123.2
- C9-C8-C13: 120.7
- C8-C9-C10: 119.6
- C9-C10-C11: 120.5
- C10-C11-C12: 119.4

C=C[C@@H](N/C=C\Oc1ccccc1)P(C)C:

bond: length (Å)
- C1=C2: 1.333
- C2-C3: 1.504
- C3-N4: 1.450
- N4-C5: 1.391
- C5=C6: 1.334
- C6-O7: 1.382
- O7-C8: 1.370
- C8:C9: 1.392
- C9:C10: 1.386
- C10:C11: 1.393
- C11:C12: 1.388
- C12:C13: 1.393
- C3-P14: 1.871
- P14-C15: 1.837
- P14-C16: 1.833
- C13:C8: 1.390
- C1-H17: 1.082
- C1-H18: 1.080
- C2-H19: 1.085
- C3-H20: 1.096
- N4-H21: 1.010
- C5-H22: 1.080
- C6-H23: 1.079
- C9-H24: 1.080
- C10-H25: 1.081
- C11-H26: 1.080
- C12-H27: 1.081
- C13-H28: 1.080
- C15-H29: 1.089
- C15-H30: 1.090
- C15-H31: 1.091
- C16-H32: 1.089
- C16-H33: 1.089
- C16-H34: 1.090

angle: value (degrees)
- C1-C2-C3: 125.0
- C2-C3-N4: 115.0
- C2-C3-P14: 108.5
- N4-C3-P14: 113.3
- C3-N4-C5: 117.5
- N4-C5-C6: 124.2
- C5-C6-O7: 118.9
- C6-O7-C8: 117.5
- O7-C8-C9: 116.2
- O7-C8-C13: 123.1
- C9-C8-C13: 120.7
- C8-C9-C10: 119.5
- C9-C10-C11: 120.5
- C10-C11-C12: 119.4

C=C[C@@H](N/C=C\Oc1ccccc1)[S@](C)=O:

bond: length (Å)
- C1=C2: 1.333
- C2-C3: 1.490
- C3-N4: 1.442
- N4-C5: 1.396
- C5=C6: 1.334
- C6-O7: 1.375
- O7-C8: 1.371
- C8:C9: 1.390
- C9:C10: 1.394
- C10:C11: 1.388
- C11:C12: 1.393
- C12:C13: 1.386
- C3-S14: 1.844
- S14-C15: 1.796
- S14=O16: 1.486
- C13:C8: 1.392
- C1-H17: 1.082
- C1-H18: 1.080
- C2-H19: 1.084
- C3-H20: 1.098
- N4-H21: 1.017
- C5-H22: 1.080
- C6-H23: 1.080
- C9-H24: 1.080
- C10-H25: 1.081
- C11-H26: 1.080
- C12-H27: 1.081
- C13-H28: 1.080
- C15-H29: 1.087
- C15-H30: 1.088
- C15-H31: 1.087

angle: value (degrees)
- C1-C2-C3: 123.3
- C2-C3-N4: 113.2
- C2-C3-S14: 111.0
- N4-C3-S14: 106.5
- C3-N4-C5: 116.1
- N4-C5-C6: 123.8
- C5-C6-O7: 119.3
- C6-O7-C8: 117.5
- O7-C8-C9: 123.2
- O7-C8-C13: 116.0
- C9-C8-C13: 120.7
- C8-C9-C10: 119.1
- C9-C10-C11: 120.8
- C10-C11-C12: 119.4

C=C[C@@H](N/C=C/Oc1ccccc1)[Si](C)(C)C:

bond: length (Å)
- C1=C2: 1.333
- C2-C3: 1.503
- C3-N4: 1.452
- N4-C5: 1.393
- C5=C6: 1.334
- C6-O7: 1.383
- O7-C8: 1.368
- C8:C9: 1.394
- C9:C10: 1.386
- C10:C11: 1.394
- C11:C12: 1.388
- C12:C13: 1.394
- C3-Si14: 1.905
- Si14-C15: 1.863
- Si14-C16: 1.869
- Si14-C17: 1.867
- C13:C8: 1.391
- C1-H18: 1.082
- C1-H19: 1.080
- C2-H20: 1.086
- C3-H21: 1.097
- N4-H22: 1.007
- C5-H23: 1.082
- C6-H24: 1.081
- C9-H25: 1.080
- C10-H26: 1.081
- C11-H27: 1.080
- C12-H28: 1.081
- C13-H29: 1.080
- C15-H30: 1.091
- C15-H31: 1.090
- C15-H32: 1.091
- C16-H33: 1.091
- C16-H34: 1.091
- C16-H35: 1.091
- C17-H36: 1.091
- C17-H37: 1.091
- C17-H38: 1.090

angle: value (degrees)
- C1-C2-C3: 125.8
- C2-C3-N4: 116.1
- C2-C3-Si14: 111.3
- N4-C3-Si14: 108.1
- C3-N4-C5: 120.1
- N4-C5-C6: 126.0
- C5-C6-O7: 119.2
- C6-O7-C8: 116.2
- O7-C8-C9: 116.0
- O7-C8-C13: 123.4
- C9-C8-C13: 120.5
- C8-C9-C10: 119.7
- C9-C10-C11: 120.5
- C10-C11-C12: 119.3

C=C[C@@H](N/C=C/Oc1ccccc1)c1cccs1:

bond: length (Å)
- C1=C2: 1.331
- C2-C3: 1.508
- C3-N4: 1.447
- N4-C5: 1.398
- C5=C6: 1.334
- C6-O7: 1.379
- O7-C8: 1.371
- C8:C9: 1.393
- C9:C10: 1.386
- C10:C11: 1.394
- C11:C12: 1.388
- C12:C13: 1.394
- C3-C14: 1.509
- C14:C15: 1.367
- C15:C16: 1.423
- C16:C17: 1.365
- C17:S18: 1.714
- C13:C8: 1.391
- S18:C14: 1.718
- C1-H19: 1.081
- C1-H20: 1.080
- C2-H21: 1.083
- C3-H22: 1.101
- N4-H23: 1.009
- C5-H24: 1.081
- C6-H25: 1.080
- C9-H26: 1.080
- C10-H27: 1.081
- C11-H28: 1.080
- C12-H29: 1.081
- C13-H30: 1.081
- C15-H31: 1.081
- C16-H32: 1.079
- C17-H33: 1.077

angle: value (degrees)
- C1-C2-C3: 125.8
- C2-C3-N4: 111.1
- C2-C3-C14: 109.4
- N4-C3-C14: 110.6
- C3-N4-C5: 118.4
- N4-C5-C6: 126.0
- C5-C6-O7: 119.4
- C6-O7-C8: 115.9
- O7-C8-C9: 116.0
- O7-C8-C13: 123.4
- C9-C8-C13: 120.6
- C8-C9-C10: 119.6
- C9-C10-C11: 120.5
- C10-C11-C12: 119.3